Bonds broken and formed (computed, gas phase, 298.15 K, bond dissociation enthalpies in kcal/mol, ±0.5 kcal/mol)

CC(=O)OCNCC#N + methane, C -> CNCOC(C)=O + acetonitrile, CC#N; broken N-C in CC(=O)OCNCC#N 78.3, C-H in methane, C 104.7; formed N-C in CNCOC(C)=O 85.9, C-H in acetonitrile, CC#N 96.3; ΔH 183.0 - 182.2 = 0.8 kcal/mol